# Computed conformers of C=C[C@@H](CCl)C[C@@H](C=C)NC(C)=O (gas phase, atoms numbered as in the SMILES, hydrogens last, machine-learned potential, ±0.4 kJ/mol)

conformer	shape	ΔE (kJ/mol)
1	C1-C2-C3-C4 -122°; C2-C3-C4-Cl5 71°; C2-C3-C6-C7 173°; C3-C6-C7-C8 175°; C6-C7-C8-C9 -115°	0.00
2	C1-C2-C3-C4 103°; C2-C3-C4-Cl5 66°; C2-C3-C6-C7 85°; C3-C6-C7-C8 178°; C6-C7-C8-C9 2°	0.52
3	C1-C2-C3-C4 -24°; C2-C3-C4-Cl5 -175°; C2-C3-C6-C7 -68°; C3-C6-C7-C8 155°; C6-C7-C8-C9 -118°	3.11
4	C1-C2-C3-C4 123°; C2-C3-C4-Cl5 -61°; C2-C3-C6-C7 173°; C3-C6-C7-C8 -179°; C6-C7-C8-C9 -117°	3.89
5	C1-C2-C3-C4 115°; C2-C3-C4-Cl5 -171°; C2-C3-C6-C7 103°; C3-C6-C7-C8 -57°; C6-C7-C8-C9 135°	6.01